# Isomers of C13H15F3N4O2, computed (gas phase, 298.15 K, from a machine-learned potential, ±0.3 kcal/mol)

isomer: enthalpy above the lowest of these (kcal/mol)
- O=C([C@H]([C@H]1O[C@H]2N[C@H]3CCC[C@H]3[C@H]12)C(F)(F)F)n1ccnn1: 22.0
- O=C([C@H]([C@H]1O[C@H]2N[C@H]3CCC[C@@H]3[C@@H]12)C(F)(F)F)n1ccnn1: 0.0